## Computed vibrations of CC(C)c1cnc(O)cn1, C7H10N2O (gas phase, harmonic)

Frequencies (harmonic, cm-1): 47, 92, 188, 215, 234, 266, 296, 408, 424, 444, 450, 483, 580, 596, 654, 736, 804, 881, 916, 919, 934, 946, 978, 1045, 1081, 1141, 1170, 1189, 1231, 1257, 1304, 1347, 1347, 1378, 1399, 1417, 1448, 1493, 1500, 1508, 1511, 1529, 1601, 1648, 3036, 3037, 3039, 3113, 3116, 3120, 3124, 3182, 3192, 3791
Zero-point energy: 104.1 kcal/mol
Entropy at 298.15 K (vibrations below 60 cm^-1 counted as 60): 395.9 J/(mol K)
Rotational constants (GHz): 3.458, 0.780, 0.736